**Computed geometry of CO[C@H]1C[C@@](O)([N+](=O)[O-])c2nnc(N(C)c3cnn[nH]3)nc2O1, C10H12N8O5 (isolated molecules, Å, at the energy minimum)**

Rotational constants (GHz): 0.467, 0.151, 0.121

35
CO[C@H]1C[C@@](O)([N+](=O)[O-])c2nnc(N(C)c3cnn[nH]3)nc2O1
O 0.6150 -1.5860 1.2280
C -4.2396 1.7824 -2.6195
N 0.8596 1.4298 -0.6988
N -4.2527 2.9484 -3.3182
C -2.9733 1.6041 -2.1063
C 1.2326 0.4207 0.0567
N -2.2896 2.6858 -2.5324
O 4.1035 1.7690 -0.6901
N 3.5432 0.6915 -0.6812
H 3.9137 -0.9853 1.6089
C 1.2843 -3.1683 3.4583
C 1.8690 -1.4744 1.9642
O 2.9248 1.2925 1.5379
H 1.6786 -0.7621 2.7750
H 1.2304 -2.4365 4.2667
H 3.0630 -1.7072 0.2200
H 1.6978 -4.0970 3.8344
H 0.2894 -3.3420 3.0533
H -1.3215 2.8851 -2.3355
H -4.2847 -0.0805 -0.4567
H -2.9764 -1.2797 -0.4849
C 2.9798 -1.0125 1.0526
H -5.1139 1.1662 -2.5307
H 2.8535 2.1772 1.1586
N -2.4878 0.5591 -1.3242
H -3.8475 -0.8805 -1.9803
O 3.5801 -0.1514 -1.5585
C -3.4614 -0.4895 -1.0408
C 2.6559 0.3762 0.5445
N -0.3807 1.5030 -1.1496
C 0.3034 -0.5758 0.4227
N -3.0749 3.4943 -3.2654
C -1.2223 0.5018 -0.8207
N -0.9243 -0.5424 -0.0291
O 2.1731 -2.7157 2.4410